# Reaction thermochemistry, computed (gas phase, 298.15 K, ±3 kJ/mol)

{"reaction": "NCCc1cccc(N)c1 + ClCl ⇌ NCCc1cc(N)cc(Cl)c1 + Cl", "reaction_enthalpy_kj_per_mol": -125.5}
{"reaction": "NCCc1cccc(N)c1 + O[N+](=O)[O-] ⇌ NCCc1cc(N)cc([N+](=O)[O-])c1 + O", "reaction_enthalpy_kj_per_mol": -131.9}
{"reaction": "NCCc1cccc(N)c1 + ClCl ⇌ NCC(Cl)c1cccc(N)c1 + Cl", "reaction_enthalpy_kj_per_mol": -127.7}
{"reaction": "NCCc1cccc(N)c1 + ClCl ⇌ NCCc1ccc(Cl)c(N)c1 + Cl", "reaction_enthalpy_kj_per_mol": -128.4}
{"reaction": "NCCc1cccc(N)c1 + ClCl ⇌ Nc1cccc(CC(N)Cl)c1 + Cl", "reaction_enthalpy_kj_per_mol": -150.0}
{"reaction": "NCCc1cccc(N)c1 + C ⇌ CCc1cccc(N)c1 + CN", "reaction_enthalpy_kj_per_mol": 23.7}
{"reaction": "NCCc1cccc(N)c1 + C ⇌ CCN + Cc1cccc(N)c1", "reaction_enthalpy_kj_per_mol": 15.9}
{"reaction": "NCCc1cccc(N)c1 + O[N+](=O)[O-] ⇌ NCCc1cc(N)ccc1[N+](=O)[O-] + O", "reaction_enthalpy_kj_per_mol": -125.4}
{"reaction": "NCc1cccc(CCBr)c1 + ClCl ⇌ NCc1ccc(Cl)c(CCBr)c1 + Cl", "reaction_enthalpy_kj_per_mol": -125.3}
{"reaction": "NCc1cccc(CCBr)c1 + O[N+](=O)[O-] ⇌ NCc1cc(CCBr)ccc1[N+](=O)[O-] + O", "reaction_enthalpy_kj_per_mol": -119.2}
{"reaction": "NCc1cccc(CCBr)c1 + ClCl ⇌ NC(Cl)c1cccc(CCBr)c1 + Cl", "reaction_enthalpy_kj_per_mol": -142.6}
{"reaction": "NCc1cccc(CCBr)c1 ⇌ C=Cc1cccc(CN)c1 + Br", "reaction_enthalpy_kj_per_mol": 63.8}
{"reaction": "NCc1cccc(CCBr)c1 + Cl ⇌ NCc1cccc(CCCl)c1 + Br", "reaction_enthalpy_kj_per_mol": 9.6}
{"reaction": "NCc1cccc(CCBr)c1 + C ⇌ CBr + CCc1cccc(CN)c1", "reaction_enthalpy_kj_per_mol": 19.8}
{"reaction": "NCc1cccc(CCBr)c1 + ClCl ⇌ NCc1cccc(C(Cl)CBr)c1 + Cl", "reaction_enthalpy_kj_per_mol": -121.3}
{"reaction": "NCc1cccc(CCBr)c1 + ClCl ⇌ NCc1cccc(CCBr)c1Cl + Cl", "reaction_enthalpy_kj_per_mol": -126.7}
{"reaction": "NCc1cccc(CCC(F)(F)F)c1 + ClCl ⇌ NCc1cccc(CC(Cl)C(F)(F)F)c1 + Cl", "reaction_enthalpy_kj_per_mol": -105.5}
{"reaction": "NCc1cccc(CCC(F)(F)F)c1 + O[N+](=O)[O-] ⇌ NCc1cccc(CCC(F)(F)F)c1[N+](=O)[O-] + O", "reaction_enthalpy_kj_per_mol": -116.5}
{"reaction": "NCc1cccc(CCC(F)(F)F)c1 + O[N+](=O)[O-] ⇌ NCc1ccc([N+](=O)[O-])c(CCC(F)(F)F)c1 + O", "reaction_enthalpy_kj_per_mol": -120.1}
{"reaction": "NCc1cccc(CCC(F)(F)F)c1 + C ⇌ CN + Cc1cccc(CCC(F)(F)F)c1", "reaction_enthalpy_kj_per_mol": 16.7}
{"reaction": "NCc1cccc(CCC(F)(F)F)c1 + C ⇌ CC(F)(F)F + CCc1cccc(CN)c1", "reaction_enthalpy_kj_per_mol": 9.1}
{"reaction": "NCc1cccc(CCC(F)(F)F)c1 + ClCl ⇌ NC(Cl)c1cccc(CCC(F)(F)F)c1 + Cl", "reaction_enthalpy_kj_per_mol": -142.0}
{"reaction": "NCc1cccc(CCC(F)(F)F)c1 + ClCl ⇌ NCc1cccc(CCC(F)(F)F)c1Cl + Cl", "reaction_enthalpy_kj_per_mol": -127.0}
{"reaction": "NCc1cccc(CCC(F)(F)F)c1 + ClCl ⇌ NCc1ccc(Cl)c(CCC(F)(F)F)c1 + Cl", "reaction_enthalpy_kj_per_mol": -125.8}